**Conformers, computed (gas phase, atoms numbered as in the SMILES, hydrogens last, from a machine-learned potential, ±0.4 kJ/mol)**

NC(=O)[C@@H]1C[C@H](Cl)OC1=O:

conformer,shape,relative energy (kJ/mol)
1,H11-N1-C2-O3 174°; N1-C2-C4-C5 160°; hydrogen bond N1-H···O10 2.17 Å,0.00
2,H11-N1-C2-O3 165°; N1-C2-C4-C5 161°; hydrogen bond N1-H···O10 2.06 Å,4.30
3,H11-N1-C2-O3 167°; N1-C2-C4-C5 -76°,28.20

C=C[C@@H]1CCC=C[C@@H]1C(F)(F)F:

conformer,shape,relative energy (kJ/mol)
1,C1-C2-C3-C4 -111°; C7-C8-C9-F10 -55°,0.00
2,C1-C2-C3-C4 -121°; C7-C8-C9-F10 166°,3.54
3,C1-C2-C3-C4 3°; C7-C8-C9-F10 48°,5.36
4,C1-C2-C3-C4 -17°; C7-C8-C9-F10 -51°,8.31
5,C1-C2-C3-C4 94°; C7-C8-C9-F10 68°,12.51

C=C[C@@H]1CCC=C[C@H]1C(F)(F)F:

conformer,shape,relative energy (kJ/mol)
1,C1-C2-C3-C4 113°; C7-C8-C9-F10 -173°,0.00
2,C1-C2-C3-C4 -116°; C7-C8-C9-F10 66°,0.03
3,C1-C2-C3-C4 -110°; C7-C8-C9-F10 66°,0.31
4,C1-C2-C3-C4 14°; C7-C8-C9-F10 66°,3.51
5,C1-C2-C3-C4 -17°; C7-C8-C9-F10 -54°,4.50

CSCC(=O)c1ccc(Cl)cc1:

conformer,shape,relative energy (kJ/mol)
1,C1-S2-C3-C4 65°; S2-C3-C4-O5 -98°; C3-C4-C6-C7 174°,0.00
2,C1-S2-C3-C4 69°; S2-C3-C4-O5 -5°; C3-C4-C6-C7 -179°,9.00
3,C1-S2-C3-C4 -173°; S2-C3-C4-O5 107°; C3-C4-C6-C7 0°,10.48
4,C1-S2-C3-C4 -90°; S2-C3-C4-O5 -95°; C3-C4-C6-C7 -159°,11.72